## Conformers (computed, gas phase, atoms numbered as in the SMILES, hydrogens last, from a machine-learned potential, ±0.1 kcal/mol)

### CN([C@H](O)c1nn[nH]n1)[C@@H](NO)S(N)(=O)=O

conformer,shape,ΔE (kcal/mol)
1,C1-N2-C3-O4 50°; N2-C3-O4-H21 -160°; N2-C3-C5-N6 -47°; C1-N2-C10-N11 140°; N2-C10-N11-O12 -72°; hydrogen bond O12-H···N6 2.18 Å,0.00
2,C1-N2-C3-O4 -159°; N2-C3-O4-H21 32°; N2-C3-C5-N6 -78°; C1-N2-C10-N11 -18°; N2-C10-N11-O12 -78°; hydrogen bond O4-H···O15 2.23 Å,0.67
3,C1-N2-C3-O4 75°; N2-C3-O4-H21 -91°; N2-C3-C5-N6 -85°; C1-N2-C10-N11 88°; N2-C10-N11-O12 78°; hydrogen bond O4-H···N9 2.28 Å; hydrogen bond O12-H···N6 1.94 Å,1.87
4,C1-N2-C3-O4 -154°; N2-C3-O4-H21 -56°; N2-C3-C5-N6 -143°; C1-N2-C10-N11 97°; N2-C10-N11-O12 -63°; hydrogen bond O4-H···O16 1.81 Å; hydrogen bond N11-H···O4 2.10 Å; hydrogen bond N14-H···N9 2.26 Å,3.07

### O=[N+]([O-])[C@@H]1[C@H]2[C@H](Cc3ccccc3)[C@H]21

conformer,shape,ΔE (kcal/mol)
1,O1-N2-C4-C5 32°; C5-C6-C7-C8 -154°; C6-C7-C8-C9 96°,0.00
2,O1-N2-C4-C5 -146°; C5-C6-C7-C8 -154°; C6-C7-C8-C9 -91°,0.02

### C=CC/C=C/[C@H]1C[C@@H]1C(=O)O

conformer,shape,ΔE (kcal/mol)
1,C1-C2-C3-C4 11°; C2-C3-C4-C5 -117°; C4-C5-C6-C7 23°; C7-C8-C9-O10 -31°; C8-C9-O11-H23 180°,0.00
2,C1-C2-C3-C4 117°; C2-C3-C4-C5 118°; C4-C5-C6-C7 -94°; C7-C8-C9-O10 -32°; C8-C9-O11-H23 180°,0.22
3,C1-C2-C3-C4 -11°; C2-C3-C4-C5 118°; C4-C5-C6-C7 -92°; C7-C8-C9-O10 -31°; C8-C9-O11-H23 180°,0.34
4,C1-C2-C3-C4 117°; C2-C3-C4-C5 116°; C4-C5-C6-C7 -31°; C7-C8-C9-O10 -30°; C8-C9-O11-H23 180°,0.69
5,C1-C2-C3-C4 -118°; C2-C3-C4-C5 -118°; C4-C5-C6-C7 -32°; C7-C8-C9-O10 -31°; C8-C9-O11-H23 180°,0.70

### C=CC/C=C\[C@H]1C[C@@H]1C(=O)O

conformer,shape,ΔE (kcal/mol)
1,C1-C2-C3-C4 116°; C2-C3-C4-C5 113°; C4-C5-C6-C7 148°; C7-C8-C9-O10 -30°; C8-C9-O11-H23 180°,0.00
2,C1-C2-C3-C4 7°; C2-C3-C4-C5 -88°; C4-C5-C6-C7 152°; C7-C8-C9-O10 -30°; C8-C9-O11-H23 180°,0.03
3,C1-C2-C3-C4 124°; C2-C3-C4-C5 -107°; C4-C5-C6-C7 151°; C7-C8-C9-O10 -30°; C8-C9-O11-H23 179°,0.38
4,C1-C2-C3-C4 -123°; C2-C3-C4-C5 114°; C4-C5-C6-C7 -127°; C7-C8-C9-O10 -30°; C8-C9-O11-H23 180°,0.73
5,C1-C2-C3-C4 -118°; C2-C3-C4-C5 -117°; C4-C5-C6-C7 -147°; C7-C8-C9-O10 -31°; C8-C9-O11-H23 180°,1.47